Relaxed molecules: calculated positions (Å); atoms in the order of the SMILES, hydrogens last

# O=C=C(CCl)COC(F)(F)F

atom	x (Å)	y (Å)	z (Å)
O1	0.31	3.32	1.09
C2	0.33	2.31	0.53
C3	0.36	1.16	-0.12
C4	0.47	1.14	-1.60
Cl5	2.06	0.52	-2.15
C6	0.30	-0.12	0.64
O7	-0.98	-0.73	0.38
C8	-1.07	-2.02	0.73
F9	-2.31	-2.43	0.51
F10	-0.24	-2.80	0.03
F11	-0.79	-2.21	2.02
H12	-0.28	0.48	-2.04
H13	0.36	2.13	-2.03
H14	1.09	-0.79	0.30
H15	0.40	0.04	1.71

# C=C(C)CC(=S)OCC(N)=O

atom	x (Å)	y (Å)	z (Å)
C1	0.52	1.37	-1.85
C2	0.39	0.05	-1.70
C3	1.55	-0.90	-1.73
C4	-0.98	-0.57	-1.47
C5	-1.13	-0.91	-0.01
S6	-0.88	-2.38	0.65
O7	-1.44	0.21	0.66
C8	-1.43	0.18	2.09
C9	-0.05	0.45	2.67
N10	0.89	0.87	1.80
O11	0.13	0.30	3.86
H12	-0.34	2.02	-1.83
H13	1.49	1.81	-2.01
H14	2.48	-0.36	-1.87
H15	1.61	-1.47	-0.81
H16	1.44	-1.61	-2.54
H17	-1.76	0.13	-1.75
H18	-1.08	-1.49	-2.05
H19	-1.79	-0.77	2.47
H20	-2.10	0.99	2.41
H21	0.69	1.00	0.82
H22	1.81	1.06	2.16

# c1coc(-c2cc(C3CCC3)on2)c1

atom	x (Å)	y (Å)	z (Å)
C1	3.44	2.65	-2.62
C2	2.65	3.50	-1.92
O3	1.72	2.81	-1.21
C4	1.93	1.49	-1.47
C5	1.04	0.55	-0.81
C6	-0.03	0.85	0.07
C7	-0.52	-0.37	0.40
C8	-1.63	-0.83	1.27
C9	-1.34	-1.90	2.35
C10	-2.75	-2.48	2.07
C11	-2.70	-1.79	0.69
O12	0.18	-1.33	-0.23
N13	1.18	-0.74	-1.00
C14	2.97	1.33	-2.33
H15	4.26	2.93	-3.26
H16	2.61	4.57	-1.82
H17	-0.37	1.81	0.41
H18	-2.10	0.05	1.72
H19	-1.11	-1.56	3.35
H20	-0.56	-2.58	2.01
H21	-3.50	-2.02	2.71
H22	-2.87	-3.56	2.09
H23	-2.25	-2.44	-0.06
H24	-3.61	-1.34	0.29
H25	3.35	0.40	-2.70

# C=CCCO/C=C/NC(C)=O

atom	x (Å)	y (Å)	z (Å)
C1	1.13	-1.49	-4.44
C2	1.30	-1.79	-3.16
C3	0.19	-2.12	-2.21
C4	0.13	-1.11	-1.08
O5	-0.90	-1.53	-0.19
C6	-1.10	-0.73	0.88
C7	-0.43	0.39	1.18
N8	-0.72	1.15	2.33
C9	-0.05	2.30	2.63
C10	-0.52	3.01	3.87
O11	0.85	2.72	1.93
H12	1.96	-1.25	-5.09
H13	0.14	-1.47	-4.88
H14	2.31	-1.80	-2.75
H15	0.36	-3.11	-1.77
H16	-0.76	-2.15	-2.74
H17	1.08	-1.06	-0.55
H18	-0.10	-0.12	-1.47
H19	-1.89	-1.11	1.51
H20	0.37	0.81	0.59
H21	-1.46	0.84	2.94
H22	0.35	3.34	4.43
H23	-1.16	2.40	4.50
H24	-1.08	3.90	3.57

# COC(=O)COC(=O)/C=C/Cc1ccccc1

atom	x (Å)	y (Å)	z (Å)
C1	1.60	0.34	5.55
O2	0.63	-0.63	5.12
C3	0.01	-0.31	3.98
O4	0.20	0.69	3.34
C5	-0.99	-1.39	3.63
O6	-1.55	-1.17	2.35
C7	-0.70	-1.42	1.33
O8	0.41	-1.87	1.50
C9	-1.32	-1.08	0.04
C10	-0.63	-1.22	-1.10
C11	-1.16	-0.87	-2.45
C12	-0.35	0.23	-3.11
C13	0.23	0.03	-4.35
C14	0.97	1.05	-4.96
C15	1.13	2.27	-4.31
C16	0.55	2.47	-3.07
C17	-0.19	1.45	-2.47
H18	1.12	1.29	5.75
H19	2.04	-0.07	6.45
H20	2.36	0.47	4.78
H21	-0.51	-2.36	3.69
H22	-1.82	-1.34	4.34
H23	-2.33	-0.71	0.06
H24	0.39	-1.58	-1.04
H25	-2.21	-0.56	-2.36
H26	-1.14	-1.76	-3.09
H27	0.11	-0.92	-4.86
H28	1.42	0.88	-5.93
H29	1.70	3.06	-4.78
H30	0.67	3.42	-2.56
H31	-0.63	1.61	-1.49

# CC#C[C@H]1C[C@H]1/C=C\Oc1ccccc1

atom	x (Å)	y (Å)	z (Å)
C1	-2.52	4.34	-1.83
C2	-2.26	3.53	-0.65
C3	-2.04	2.86	0.33
C4	-1.78	2.05	1.49
C5	-2.74	0.97	1.88
C6	-1.40	0.59	1.33
C7	-1.30	0.01	-0.02
C8	-0.48	-0.98	-0.36
O9	0.31	-1.60	0.57
C10	1.53	-2.06	0.16
C11	2.22	-1.51	-0.92
C12	3.47	-2.02	-1.26
C13	4.04	-3.05	-0.54
C14	3.34	-3.58	0.55
C15	2.09	-3.09	0.90
H16	-3.37	5.01	-1.67
H17	-1.65	4.94	-2.09
H18	-2.76	3.71	-2.69
H19	-1.28	2.57	2.30
H20	-3.60	0.83	1.23
H21	-2.93	0.81	2.93
H22	-0.67	0.22	2.04
H23	-1.94	0.41	-0.80
H24	-0.42	-1.38	-1.36
H25	1.79	-0.68	-1.47
H26	4.00	-1.59	-2.10
H27	5.01	-3.44	-0.81
H28	3.78	-4.39	1.13
H29	1.54	-3.50	1.73